Calculated positions (Å), a relaxed molecule. Atoms in the order of the SMILES, hydrogens last

C=C(CCO)CO/C=C\CCO:

C1: at (-0.821, 2.111, 2.705)
C2: at (-0.917, 1.508, 1.519)
C3: at (-1.936, 0.422, 1.260)
C4: at (-1.479, -0.965, 1.702)
O5: at (-0.439, -1.491, 0.896)
C6: at (-0.022, 1.924, 0.394)
O7: at (0.815, 0.826, 0.018)
C8: at (1.481, 1.033, -1.164)
C9: at (1.979, 0.041, -1.897)
C10: at (1.840, -1.420, -1.604)
C11: at (0.661, -2.059, -2.340)
O12: at (-0.585, -1.519, -1.958)
H13: at (-0.074, 2.869, 2.893)
H14: at (-1.492, 1.862, 3.517)
H15: at (-2.191, 0.385, 0.198)
H16: at (-2.848, 0.658, 1.812)
H17: at (-2.310, -1.666, 1.625)
H18: at (-1.164, -0.925, 2.749)
H19: at (0.192, -0.776, 0.731)
H20: at (-0.625, 2.213, -0.471)
H21: at (0.602, 2.769, 0.692)
H22: at (1.596, 2.073, -1.444)
H23: at (2.501, 0.336, -2.798)
H24: at (1.725, -1.594, -0.534)
H25: at (2.751, -1.940, -1.907)
H26: at (0.686, -3.140, -2.173)
H27: at (0.756, -1.885, -3.412)
H28: at (-0.680, -1.647, -1.005)